# Proton affinities, calculated (isolated molecules, 298.15 K, machine-learned potential, ±2 kJ/mol)

## CC(=O)NN1CCC(C(F)(F)F)CC1

ion formed	atom	proton affinity (kJ/mol)
CC(=O)N[NH+]1CCC(C(F)(F)F)CC1	N	921.4
CC(=[OH+])NN1CCC(C(F)(F)F)CC1	O	914.4

## Sc1ccc2ccc(Cc3ccccc3)nc2c1

ion formed	atom	proton affinity (kJ/mol)
Sc1ccc2ccc(Cc3ccccc3)[nH+]c2c1	N	989.2
[SH2+]c1ccc2ccc(Cc3ccccc3)nc2c1	S	800.4

## OCC1COOC1

ion formed	atom	proton affinity (kJ/mol)
OCC1CO[OH+]C1	O	819.0

## COc1ccc(CC=NO)cc1

ion formed	atom	proton affinity (kJ/mol)
COc1ccc(CC=[NH+]O)cc1	N	884.5
COc1ccc(CC=N[OH2+])cc1	O	799.6
C[OH+]c1ccc(CC=NO)cc1	O	788.5

## CN(C)C1NC1C=O

ion formed	atom	proton affinity (kJ/mol)
C[NH+](C)C1NC1C=O	N	948.5